Computed positions (Å) and forces (eV/Å, ±0.009), distorted molecules. Atoms in the order of the SMILES, hydrogens last

CC(C)CC(=S)OCOC(F)(F)F

Energy above the relaxed shape: 1.002 eV

| atom | x (Å) | y (Å) | z (Å) | Fx (eV/Å) | Fy (eV/Å) | Fz (eV/Å) |
| --- | --- | --- | --- | --- | --- | --- |
| C1 | 0.880 | 0.663 | 2.861 | 0.004 | 0.032 | 0.001 |
| C2 | 0.303 | 0.287 | 1.503 | -0.050 | -0.370 | 0.257 |
| C3 | -1.201 | 0.062 | 1.595 | -0.002 | 0.028 | -0.006 |
| C4 | 1.025 | -0.967 | 0.984 | -0.554 | -2.639 | 2.399 |
| C5 | 0.551 | -1.388 | -0.372 | -0.120 | -0.320 | 0.136 |
| S6 | -0.242 | -2.761 | -0.713 | -0.014 | 0.000 | -0.066 |
| O7 | 0.875 | -0.424 | -1.268 | 0.037 | 0.032 | 0.091 |
| C8 | 0.432 | -0.561 | -2.596 | -0.001 | -0.014 | -0.030 |
| O9 | -0.922 | -0.182 | -2.736 | 0.006 | 0.002 | 0.007 |
| C10 | -1.180 | 1.140 | -2.754 | 0.032 | 0.022 | -0.026 |
| F11 | -0.943 | 1.729 | -1.582 | 0.003 | -0.002 | 0.001 |
| F12 | -0.449 | 1.788 | -3.667 | -0.017 | -0.021 | 0.018 |
| F13 | -2.454 | 1.299 | -3.049 | -0.018 | -0.001 | 0.005 |
| H14 | 1.951 | 0.852 | 2.799 | 0.007 | -0.005 | 0.003 |
| H15 | 0.720 | -0.141 | 3.581 | -0.010 | 0.003 | -0.029 |
| H16 | 0.399 | 1.561 | 3.249 | -0.002 | 0.015 | -0.006 |
| H17 | 0.495 | 1.099 | 0.799 | 0.045 | -0.031 | -0.054 |
| H18 | -1.692 | 0.943 | 2.005 | -0.009 | 0.022 | -0.004 |
| H19 | -1.421 | -0.785 | 2.248 | 0.022 | 0.004 | -0.004 |
| H20 | -1.641 | -0.145 | 0.620 | -0.004 | -0.008 | -0.004 |
| H21 | 2.096 | -0.760 | 0.916 | -0.006 | -0.196 | 0.173 |
| H22 | 0.828 | -2.044 | 1.881 | 0.650 | 3.435 | -2.882 |
| H23 | 1.075 | 0.082 | -3.187 | 0.000 | 0.006 | 0.009 |
| H24 | 0.469 | -1.598 | -2.909 | -0.001 | 0.008 | 0.011 |

N#Cc1ccc(P(=O)(O)O)o1

Energy above the relaxed shape: 0.192 eV

| atom | x (Å) | y (Å) | z (Å) | Fx (eV/Å) | Fy (eV/Å) | Fz (eV/Å) |
| --- | --- | --- | --- | --- | --- | --- |
| N1 | -1.271 | 3.224 | -2.672 | -0.200 | 0.356 | -0.373 |
| C2 | -0.808 | 2.537 | -1.870 | 0.101 | -0.724 | 0.460 |
| C3 | -0.223 | 1.706 | -0.867 | -0.272 | 0.939 | -0.576 |
| C4 | 0.674 | 2.063 | 0.080 | 0.599 | -0.631 | 0.920 |
| C5 | 0.949 | 0.847 | 0.786 | 0.446 | -0.472 | 0.579 |
| C6 | 0.210 | -0.130 | 0.186 | -0.276 | 0.605 | 0.278 |
| P7 | 0.034 | -1.837 | 0.575 | 0.682 | -0.591 | 1.610 |
| O8 | 0.895 | -2.258 | 1.689 | -0.639 | 0.463 | -0.383 |
| O9 | 0.348 | -2.459 | -0.805 | -0.445 | -2.924 | -1.233 |
| O10 | -1.511 | -2.170 | 0.783 | 0.315 | 0.221 | -0.285 |
| O11 | -0.547 | 0.398 | -0.819 | 0.152 | 0.057 | -0.219 |
| H12 | 1.125 | 3.018 | 0.306 | -0.280 | -0.030 | -0.329 |
| H13 | 1.610 | 0.653 | 1.648 | -0.456 | 0.332 | -0.732 |
| H14 | 0.197 | -3.468 | -0.831 | 0.386 | 2.438 | 0.051 |
| H15 | -1.705 | -2.210 | 1.720 | -0.114 | -0.037 | 0.228 |

CC#CC[C@@H](CO)CC#N

Energy above the relaxed shape: 1.739 eV

| atom | x (Å) | y (Å) | z (Å) | Fx (eV/Å) | Fy (eV/Å) | Fz (eV/Å) |
| --- | --- | --- | --- | --- | --- | --- |
| C1 | 1.559 | 2.329 | 2.011 | 3.817 | -0.838 | -2.624 |
| C2 | 1.210 | 1.039 | 1.359 | 1.154 | 6.327 | 3.170 |
| C3 | 0.908 | 0.003 | 0.946 | -1.681 | -6.197 | -3.564 |
| C4 | 0.535 | -1.254 | 0.238 | -1.212 | -2.275 | 2.761 |
| C5 | -0.777 | -1.204 | -0.658 | 4.277 | 2.624 | 0.024 |
| C6 | -1.914 | -0.598 | 0.072 | -3.800 | -5.868 | 0.427 |
| O7 | -2.002 | 0.686 | 0.401 | 3.224 | 2.899 | 1.560 |
| C8 | -0.362 | -0.218 | -1.849 | -3.030 | -4.264 | -1.690 |
| C9 | 0.714 | -0.798 | -2.651 | -1.334 | 1.327 | 1.172 |
| N10 | 1.550 | -1.195 | -3.317 | 1.418 | -0.856 | -1.047 |
| H11 | 0.814 | 3.061 | 2.056 | -1.237 | 0.770 | 0.000 |
| H12 | 2.462 | 2.756 | 1.327 | -2.098 | -0.636 | 1.580 |
| H13 | 2.026 | 2.161 | 2.967 | -0.133 | -0.069 | 0.408 |
| H14 | 0.287 | -2.046 | 1.108 | 0.402 | 1.625 | -1.661 |
| H15 | 1.372 | -1.765 | -0.258 | -0.125 | 0.695 | -0.160 |
| H16 | -0.943 | -2.229 | -0.958 | -0.419 | 0.007 | -0.330 |
| H17 | -2.806 | -0.907 | -0.585 | 0.784 | 0.977 | 0.817 |
| H18 | -2.109 | -1.331 | 0.991 | 0.481 | 1.392 | -1.246 |
| H19 | -1.107 | 0.899 | 0.884 | -2.467 | -0.269 | -1.187 |
| H20 | -0.177 | 0.725 | -1.488 | 0.569 | 2.098 | 0.698 |
| H21 | -1.291 | -0.229 | -2.536 | 1.409 | 0.526 | 0.891 |

C#CCSCc1ccncc1

Energy above the relaxed shape: 0.271 eV

| atom | x (Å) | y (Å) | z (Å) | Fx (eV/Å) | Fy (eV/Å) | Fz (eV/Å) |
| --- | --- | --- | --- | --- | --- | --- |
| C1 | 2.065 | 2.836 | 0.292 | 0.009 | -0.046 | -0.003 |
| C2 | 2.183 | 1.652 | 0.095 | -0.023 | 0.040 | 0.000 |
| C3 | 2.280 | 0.216 | -0.123 | -0.120 | 0.066 | 0.061 |
| S4 | 1.875 | -0.754 | 1.357 | 0.495 | -0.521 | -0.112 |
| C5 | 0.173 | -0.291 | 1.597 | 0.564 | 4.606 | 0.545 |
| C6 | -0.723 | -0.483 | 0.455 | -0.472 | -1.012 | -0.625 |
| C7 | -1.180 | 0.532 | -0.377 | 0.109 | 0.096 | 0.136 |
| C8 | -1.989 | 0.206 | -1.462 | 0.014 | -0.034 | 0.052 |
| N9 | -2.362 | -1.038 | -1.762 | -0.001 | -0.012 | -0.008 |
| C10 | -1.917 | -2.009 | -0.956 | -0.011 | -0.065 | 0.026 |
| C11 | -1.104 | -1.787 | 0.146 | -0.243 | -0.038 | -0.332 |
| H12 | 1.986 | 3.881 | 0.458 | -0.003 | 0.013 | 0.003 |
| H13 | 3.299 | -0.066 | -0.379 | 0.015 | -0.026 | 0.019 |
| H14 | 1.628 | -0.087 | -0.942 | 0.004 | -0.010 | -0.004 |
| H15 | -0.154 | -0.713 | 2.513 | -0.321 | -0.808 | 0.673 |
| H16 | 0.190 | 0.882 | 1.835 | -0.025 | -2.266 | -0.428 |
| H17 | -0.908 | 1.563 | -0.190 | 0.019 | 0.002 | 0.012 |
| H18 | -2.352 | 0.984 | -2.121 | 0.003 | 0.005 | 0.004 |
| H19 | -2.227 | -3.014 | -1.209 | -0.016 | 0.000 | -0.016 |
| H20 | -0.763 | -2.618 | 0.748 | 0.004 | 0.010 | -0.002 |

C#CCCO[SiH2]C=C

Energy above the relaxed shape: 1.355 eV

| atom | x (Å) | y (Å) | z (Å) | Fx (eV/Å) | Fy (eV/Å) | Fz (eV/Å) |
| --- | --- | --- | --- | --- | --- | --- |
| C1 | 2.904 | -2.438 | 1.647 | 2.092 | -1.235 | 3.044 |
| C2 | 2.299 | -2.152 | 0.679 | -3.080 | 1.143 | -4.571 |
| C3 | 1.468 | -1.704 | -0.570 | 2.801 | 2.734 | 5.508 |
| C4 | 0.436 | -0.694 | -0.115 | 1.442 | 0.101 | 2.663 |
| O5 | -0.283 | -0.322 | -1.192 | 1.199 | -1.142 | -1.932 |
| Si6 | -1.619 | 0.466 | -1.130 | -1.135 | 4.125 | 2.710 |
| C7 | -1.246 | 2.295 | -0.439 | -2.741 | -4.547 | 1.282 |
| C8 | -1.813 | 2.650 | 0.715 | 1.302 | 2.790 | -0.668 |
| H9 | 3.493 | -2.804 | 2.478 | -0.455 | 0.400 | -0.528 |
| H10 | 2.151 | -1.228 | -1.198 | 1.023 | 0.728 | -1.240 |
| H11 | 1.013 | -2.435 | -1.042 | -1.990 | -3.833 | -2.038 |
| H12 | 0.897 | 0.184 | 0.431 | -0.126 | -0.717 | -0.850 |
| H13 | -0.193 | -1.133 | 0.666 | -0.167 | -0.292 | -0.084 |
| H14 | -2.079 | 0.635 | -2.406 | -0.964 | -0.074 | -2.301 |
| H15 | -2.589 | -0.061 | -0.165 | -0.136 | -0.320 | 0.023 |
| H16 | -0.738 | 2.962 | -0.981 | 2.149 | 2.457 | -1.844 |
| H17 | -1.674 | 3.680 | 1.115 | -0.077 | -0.763 | -0.281 |
| H18 | -2.471 | 2.077 | 1.259 | -1.139 | -1.557 | 1.108 |

C#C/C=C\C=N/CC

Energy above the relaxed shape: 8.513 eV

| atom | x (Å) | y (Å) | z (Å) | Fx (eV/Å) | Fy (eV/Å) | Fz (eV/Å) |
| --- | --- | --- | --- | --- | --- | --- |
| C1 | -2.945 | -0.157 | -2.938 | 0.312 | 0.922 | 2.841 |
| C2 | -2.619 | -0.029 | -1.821 | 4.686 | 1.888 | 6.863 |
| C3 | -1.889 | 0.347 | -0.400 | -27.456 | -4.038 | -8.816 |
| C4 | -0.882 | 0.534 | 0.073 | 16.852 | 0.121 | 2.016 |
| C5 | 0.214 | 0.123 | -0.794 | 4.985 | 4.150 | -1.465 |
| N6 | 1.495 | 0.553 | -0.422 | -5.792 | -4.405 | -8.046 |
| C7 | 1.801 | 0.598 | 0.823 | 1.044 | 1.910 | 10.520 |
| C8 | 2.158 | -0.769 | 1.717 | -5.196 | 4.104 | 2.278 |
| H9 | -3.126 | -0.413 | -3.823 | -1.695 | -1.679 | -6.622 |
| H10 | -3.091 | 0.311 | 0.397 | 3.648 | 0.481 | -2.006 |
| H11 | -0.902 | 0.495 | 1.039 | 1.135 | 0.648 | 5.564 |
| H12 | -0.046 | 0.032 | -1.997 | 0.886 | 0.039 | 3.392 |
| H13 | 1.257 | 1.374 | 1.619 | -0.071 | -1.839 | -1.886 |
| H14 | 2.706 | 1.086 | 0.884 | 2.440 | 1.012 | 0.146 |
| H15 | 2.353 | -0.715 | 2.805 | 1.030 | 0.974 | -0.936 |
| H16 | 1.271 | -1.332 | 1.806 | -1.369 | -0.880 | -0.614 |
| H17 | 2.744 | -1.202 | 1.097 | 4.560 | -3.406 | -3.229 |

C/N=C(\CF)OC

Energy above the relaxed shape: 0.510 eV

| atom | x (Å) | y (Å) | z (Å) | Fx (eV/Å) | Fy (eV/Å) | Fz (eV/Å) |
| --- | --- | --- | --- | --- | --- | --- |
| C1 | -1.467 | -1.373 | 0.136 | 0.471 | 0.534 | 1.016 |
| N2 | -0.692 | -0.252 | -0.414 | -3.336 | -1.671 | -1.651 |
| C3 | 0.324 | 0.153 | 0.126 | 1.032 | -0.427 | 1.852 |
| C4 | 0.908 | -0.358 | 1.383 | 2.691 | -1.034 | 1.516 |
| F5 | 1.196 | -1.784 | 1.295 | -0.540 | 1.873 | -0.032 |
| O6 | 1.015 | 1.169 | -0.330 | 1.344 | 1.064 | -0.801 |
| C7 | 0.522 | 1.736 | -1.525 | -2.732 | 2.855 | 1.536 |
| H8 | -1.336 | -1.524 | 1.233 | 0.041 | 0.137 | -0.664 |
| H9 | -1.190 | -2.291 | -0.346 | 0.242 | -0.354 | -0.280 |
| H10 | -2.523 | -1.224 | -0.034 | -0.181 | 0.276 | -0.210 |
| H11 | 0.291 | -0.216 | 2.277 | -0.101 | -0.127 | -0.416 |
| H12 | 1.913 | 0.148 | 1.583 | -1.375 | -0.749 | -0.343 |
| H13 | 1.102 | 2.640 | -1.715 | 0.253 | -0.448 | -0.066 |
| H14 | 0.470 | 1.078 | -2.344 | 0.131 | -0.944 | -0.815 |
| H15 | -0.574 | 2.137 | -1.303 | 2.058 | -0.985 | -0.643 |

COc1ccc(CC=S)cc1

Energy above the relaxed shape: 7.013 eV

| atom | x (Å) | y (Å) | z (Å) | Fx (eV/Å) | Fy (eV/Å) | Fz (eV/Å) |
| --- | --- | --- | --- | --- | --- | --- |
| C1 | 2.035 | 0.781 | -3.297 | 1.855 | -1.372 | 12.668 |
| O2 | 0.800 | 0.327 | -2.713 | -1.992 | 0.005 | -6.136 |
| C3 | 0.355 | 0.052 | -1.518 | 10.995 | 3.894 | 2.373 |
| C4 | 1.330 | 0.316 | -0.430 | -5.483 | -3.651 | 2.630 |
| C5 | 0.792 | -0.164 | 0.947 | 6.162 | 2.716 | -4.432 |
| C6 | -0.420 | -0.564 | 0.997 | -9.446 | -2.480 | 1.204 |
| C7 | -1.187 | -0.852 | 2.370 | 6.049 | -0.880 | 0.185 |
| C8 | -1.742 | 0.218 | 3.019 | -5.793 | 8.078 | 1.017 |
| S9 | -3.529 | 0.642 | 3.316 | 4.100 | -1.726 | -0.502 |
| C10 | -1.412 | -0.613 | -0.085 | 1.699 | 2.386 | 0.238 |
| C11 | -0.889 | 0.021 | -1.259 | -11.285 | -3.977 | -1.795 |
| H12 | 2.281 | 0.862 | -4.253 | -0.565 | 0.042 | -4.254 |
| H13 | 2.226 | 1.770 | -2.586 | 0.199 | -2.048 | -2.410 |
| H14 | 2.768 | -0.132 | -2.707 | -0.987 | 2.823 | -2.222 |
| H15 | 2.333 | 0.414 | -0.600 | 2.233 | 0.460 | -0.353 |
| H16 | 1.447 | -0.243 | 1.787 | 0.325 | 0.356 | 0.398 |
| H17 | -1.762 | -1.698 | 2.504 | -1.064 | -2.001 | -0.493 |
| H18 | -0.261 | -0.911 | 3.086 | -1.042 | -0.823 | -0.760 |
| H19 | -1.237 | 1.289 | 3.090 | -0.299 | -2.734 | -0.005 |
| H20 | -2.521 | -0.832 | 0.117 | 2.030 | 0.408 | -0.441 |
| H21 | -1.660 | -0.039 | -2.299 | 2.307 | 0.522 | 3.089 |